# Deprotonation enthalpies of Oc1ccc(S)o1 (calculated, isolated molecules, 298.15 K, ±0.019 eV)

ion formed      atom  deprotonation enthalpy (eV)
[O-]c1ccc(S)o1  O     14.404
Oc1ccc([S-])o1  S     14.580